Isomers (calculated, gas phase, 298.15 K, ±0.2 kcal/mol)

**C8H11NO**

| isomer | relative enthalpy (kcal/mol) |
| --- | --- |
| N#C/C=C/OCC1CCC1 | 0.0 |
| N#C/C=C\OCC1CCC1 | 1.4 |

**C10H18O4**

| isomer | relative enthalpy (kcal/mol) |
| --- | --- |
| CO[C@@]1(O)CCC(C)(C)[C@@H]1COC=O | 0.0 |
| CO[C@@]1(O)CCC(C)(C)[C@H]1COC=O | 2.2 |